Geometry (computed, isolated molecules, Å, at the energy minimum)

33
C12H17FO3
H 0.1056 -0.8107 1.1609
C -1.0822 -0.2001 -0.5018
H -0.2593 1.0435 -2.0307
H -1.5805 -1.3329 1.2608
H -4.3136 -0.3102 -0.9566
F 5.1514 0.3703 0.7437
C 2.1220 -0.0786 -1.1659
O -0.7552 -1.4358 -1.1054
H 3.4408 1.9673 1.8323
C -0.9652 0.4839 3.0853
H -0.6018 1.8577 -0.5173
H 0.0961 0.2698 3.2459
C 1.2558 0.8058 -0.5218
O -2.3742 0.2182 -0.8538
C 3.8790 0.5129 0.3313
C 1.7426 1.5397 0.5604
C -0.1781 0.9532 -0.9474
H 1.7666 -0.6633 -2.0025
C 3.4385 -0.2327 -0.7464
H -1.2278 1.4087 3.5902
H 1.0788 2.2222 1.0739
C 3.0559 1.4013 0.9968
O -1.2410 0.6592 1.7144
C -0.9281 -0.4994 0.9823
C -3.4276 -0.6195 -0.4096
H -3.6059 -0.4915 0.6591
H -3.2191 -1.6692 -0.6228
H -1.5554 -0.3363 3.5056
H 4.1151 -0.9152 -1.2386
H -0.2206 -0.8964 -3.0500
H -0.8133 -2.5439 -2.7800
C -0.9489 -1.5018 -2.5067
H -1.9503 -1.1763 -2.7860

Structure: COCC(Cc1ccc(F)cc1)(OC)OC